**Computed reaction thermochemistry (isolated molecules, 298.15 K, ±2 kJ/mol)**

reaction	reaction enthalpy (kJ/mol)
NC1CC(CO)C(=O)O1 = C=C1CC(N)OC1=O + O	42
NC1CC(Cc2ccccc2)OC1=O + O[N+](=O)[O-] = NC1CC(Cc2cccc([N+](=O)[O-])c2)OC1=O + O	-126
NC1CC(Cl)OC1=O = NC1C=COC1=O + Cl	69